Conformers of CC(=O)OC(=S)Cc1ccc(F)cc1, computed (gas phase, atoms numbered as in the SMILES, hydrogens last, from a machine-learned potential, ±0.004 eV):

conformer,shape,ΔE (eV)
1,C1-C2-O4-C5 163°; C2-O4-C5-S6 140°; O4-C5-C7-C8 -43°; C5-C7-C8-C9 -64°,0.000
2,C1-C2-O4-C5 161°; C2-O4-C5-S6 143°; O4-C5-C7-C8 -43°; C5-C7-C8-C9 -61°,0.001